Deprotonation enthalpies (computed, gas phase, 298.15 K, from a machine-learned potential, ±3 kJ/mol)

**c1cc(C2CC2)c2[nH]ccc2c1**

| ion formed | atom | deprotonation enthalpy (kJ/mol) |
| --- | --- | --- |
| c1cc(C2CC2)c2[n-]ccc2c1 | N | 1457 |

**C=CC1CCC(C(N)=O)C(c2ccccc2)C1**

| ion formed | atom | deprotonation enthalpy (kJ/mol) |
| --- | --- | --- |
| C=CC1CCC(C([NH-])=O)C(c2ccccc2)C1 | N | 1493 |
| C=CC1CC[C-](C(N)=O)C(c2ccccc2)C1 | C | 1561 |

**CSc1ccc(Sc2cccc3ccncc23)c(CO)c1**

| ion formed | atom | deprotonation enthalpy (kJ/mol) |
| --- | --- | --- |
| CSc1ccc(Sc2cccc3ccncc23)c(C[O-])c1 | O | 1504 |